Bond strengths (calculated, gas phase, 298.15 K, ±0.02 eV)

NCCNC(=O)C(N)F:

bond	radicals formed	bond dissociation enthalpy (eV)
C-C	[CH2]N + [CH2]NC(=O)C(N)F	3.319
C-C	NCCN[C]=O + N[CH]F	3.661
C-N	amino radical, [NH2] + [CH2]CNC(=O)C(N)F	3.753
C-N	NCCNC(=O)[CH]F + amino radical, [NH2]	3.777
C-H	NCCNC(=O)[C](N)F + hydrogen atom, [H]	3.788
C-H	N[CH]CNC(=O)C(N)F + hydrogen atom, [H]	3.910
C-H	NC[CH]NC(=O)C(N)F + hydrogen atom, [H]	3.956
C-N	[NH]CCN + NC(F)[C]=O	4.264
C-N	[CH2]CN + [NH]C(=O)C(N)F	4.276
N-H	[NH]CCNC(=O)C(N)F + hydrogen atom, [H]	4.319
C-F	N[CH]C(=O)NCCN + fluorine atom, [F]	4.323
N-H	[NH]C(F)C(=O)NCCN + hydrogen atom, [H]	4.349
N-H	NCC[N]C(=O)C(N)F + hydrogen atom, [H]	4.663

C=COC(O)C=C:

bond	radicals formed	bond dissociation enthalpy (eV)
C-O	C=C[O] + C=C[CH]O	2.270
C-H	C=CO[C](O)C=C + hydrogen atom, [H]	3.653
C-O	C=C[CH]OC=C + hydroxyl radical, [OH]	3.657
C-C	C=CO[CH]O + vinyl radical, [CH]=C	4.275
C-O	vinyl radical, [CH]=C + C=CC([O])O	4.317
O-H	C=COC([O])C=C + hydrogen atom, [H]	4.634
C-H	C=[C]OC(O)C=C + hydrogen atom, [H]	4.757
C-H	C=[C]C(O)OC=C + hydrogen atom, [H]	4.801
C-H	[CH]=CC(O)OC=C + hydrogen atom, [H]	4.845
C-H	[CH]=COC(O)C=C + hydrogen atom, [H]	4.928